# Conformers (calculated, isolated molecules, atoms numbered as in the SMILES, hydrogens last, from a machine-learned potential, ±0.004 eV)

## CN[C@H]1CCCN[C@H]([C@H](O)[C@@H]2C[C@@H]3[C@H]2CC[C@@H]2CCCC[C@@H]23)O1

| conformer | shape | energy above the lowest (eV) |
| --- | --- | --- |
| 1 | C1-N2-C3-C4 176°; N7-C8-C9-O10 -178°; C8-C9-O10-H38 46°; C8-C9-C11-C12 172°; hydrogen bond O10-H···O23 2.13 Å | 0.000 |
| 2 | C1-N2-C3-C4 63°; N7-C8-C9-O10 -169°; C8-C9-O10-H38 42°; C8-C9-C11-C12 -74°; hydrogen bond O10-H···N2 2.28 Å; hydrogen bond O10-H···O23 2.21 Å | 0.024 |
| 3 | C1-N2-C3-C4 164°; N7-C8-C9-O10 -55°; C8-C9-O10-H38 -47°; C8-C9-C11-C12 -70° | 0.073 |
| 4 | C1-N2-C3-C4 74°; N7-C8-C9-O10 -172°; C8-C9-O10-H38 41°; C8-C9-C11-C12 174°; hydrogen bond O10-H···O23 2.08 Å | 0.094 |
| 5 | C1-N2-C3-C4 -65°; N7-C8-C9-O10 58°; C8-C9-O10-H38 -36°; C8-C9-C11-C12 -177°; hydrogen bond O10-H···N7 2.23 Å | 0.133 |

## CN[C@H]1CCCN[C@H]([C@H](O)[C@@H]2C[C@@H]3[C@@H]2CC[C@H]2CCCC[C@@H]23)O1

| conformer | shape | energy above the lowest (eV) |
| --- | --- | --- |
| 1 | C1-N2-C3-C4 61°; N7-C8-C9-O10 -79°; C8-C9-O10-H38 -48°; C8-C9-C11-C12 -71°; hydrogen bond O10-H···O23 2.11 Å | 0.000 |
| 2 | C1-N2-C3-C4 169°; N7-C8-C9-O10 76°; C8-C9-O10-H38 -160°; C8-C9-C11-C12 -73° | 0.067 |
| 3 | C1-N2-C3-C4 170°; N7-C8-C9-O10 -60°; C8-C9-O10-H38 -172°; C8-C9-C11-C12 -68° | 0.088 |
| 4 | C1-N2-C3-C4 -178°; N7-C8-C9-O10 61°; C8-C9-O10-H38 60°; C8-C9-C11-C12 -74° | 0.117 |
| 5 | C1-N2-C3-C4 -50°; N7-C8-C9-O10 -64°; C8-C9-O10-H38 -55°; C8-C9-C11-C12 -69° | 0.145 |